Calculated effects of one substituent (isolated molecules, 298.15 K, ±0.5 kcal/mol)

Bond dissociation enthalpy:

| substituent | molecule | product | bond dissociation enthalpy (kcal/mol) |
| --- | --- | --- | --- |
| ethynyl | C#CCC(O)[SiH3] | C#CC[C](O)[SiH3] + [H] | 89.2 |
| bromo | OC([SiH3])CBr | O[C]([SiH3])CBr + [H] | 87.1 |
| chloro | OC([SiH3])CCl | O[C]([SiH3])CCl + [H] | 88.4 |
| H | CC(O)[SiH3] | C[C](O)[SiH3] + [H] | 87.7 |
| acetyl | CC(=O)CC(O)[SiH3] | CC(=O)C[C](O)[SiH3] + [H] | 88.1 |
| isopropyl | CC(C)CC(O)[SiH3] | CC(C)C[C](O)[SiH3] + [H] | 87.9 |
| 4-fluorophenyl | OC([SiH3])Cc1ccc(F)cc1 | O[C]([SiH3])Cc1ccc(F)cc1 + [H] | 88.9 |

| substituent | molecule | product | bond dissociation enthalpy (kcal/mol) |
| --- | --- | --- | --- |
| trifluoromethyl | NC(O)C(=O)OCC(F)(F)F | NC(O)[C]=O + [O]CC(F)(F)F | 100.6 |
| bromo | NC(O)C(=O)OCBr | NC(O)[C]=O + [O]CBr | 97.3 |
| phenyl | NC(O)C(=O)OCc1ccccc1 | NC(O)[C]=O + [O]Cc1ccccc1 | 101.7 |
| isopropyl | CC(C)COC(=O)C(N)O | CC(C)C[O] + NC(O)[C]=O | 102.0 |
| vinyl | C=CCOC(=O)C(N)O | C=CC[O] + NC(O)[C]=O | 101.7 |
| chloro | NC(O)C(=O)OCCl | NC(O)[C]=O + [O]CCl | 97.3 |
| hydroxy | NC(O)C(=O)OCO | NC(O)[C]=O + [O]CO | 100.2 |
| formyl | NC(O)C(=O)OCC=O | NC(O)[C]=O + [O]CC=O | 101.0 |

Proton affinity:

| substituent | molecule | product | proton affinity (kcal/mol) |
| --- | --- | --- | --- |
| formyl | CCOC(=O)C(O)C=O | CCOC(=O)C([OH2+])C=O | 192.6 |
| acetyl | CCOC(=O)C(O)C(C)=O | CCOC(=O)C([OH2+])C(C)=O | 198.3 |
| hydroxymethyl | CCOC(=O)C(O)CO | CCOC(=O)C([OH2+])CO | 196.9 |
| methylthio | CCOC(=O)C(O)SC | CCOC(=O)C([OH2+])SC | 193.8 |
| methoxycarbonyl | CCOC(=O)C(O)C(=O)OC | CCOC(=O)C([OH2+])C(=O)OC | 198.5 |
| phenyl | CCOC(=O)C(O)c1ccccc1 | CCOC(=O)C([OH2+])c1ccccc1 | 199.3 |
| methylsulfonyl | CCOC(=O)C(O)S(C)(=O)=O | CCOC(=O)C([OH2+])S(C)(=O)=O | 188.0 |
| benzyl | CCOC(=O)C(O)Cc1ccccc1 | CCOC(=O)C([OH2+])Cc1ccccc1 | 201.2 |